Effects of one substituent (computed, isolated molecules, 298.15 K, from a machine-learned potential, ±0.5 kcal/mol)

Bond dissociation enthalpy

{"substituent": "bromo", "molecule": "CON1CC(Br)CC1=O", "product": "CON1CC(Br)[CH]C1=O + [H]", "bond_dissociation_enthalpy_kcal_per_mol": 93.8}
{"substituent": "methylthio", "molecule": "CON1CC(SC)CC1=O", "product": "CON1CC(SC)[CH]C1=O + [H]", "bond_dissociation_enthalpy_kcal_per_mol": 93.9}
{"substituent": "mercapto", "molecule": "CON1CC(S)CC1=O", "product": "CON1CC(S)[CH]C1=O + [H]", "bond_dissociation_enthalpy_kcal_per_mol": 94.1}
{"substituent": "tert-butyl", "molecule": "CON1CC(C(C)(C)C)CC1=O", "product": "CON1CC(C(C)(C)C)[CH]C1=O + [H]", "bond_dissociation_enthalpy_kcal_per_mol": 94.2}
{"substituent": "phenyl", "molecule": "CON1CC(c2ccccc2)CC1=O", "product": "CON1CC(c2ccccc2)[CH]C1=O + [H]", "bond_dissociation_enthalpy_kcal_per_mol": 94.8}
{"substituent": "ethyl", "molecule": "CCC1CC(=O)N(OC)C1", "product": "CCC1[CH]C(=O)N(OC)C1 + [H]", "bond_dissociation_enthalpy_kcal_per_mol": 94.9}
{"substituent": "cyclopropyl", "molecule": "CON1CC(C2CC2)CC1=O", "product": "CON1CC(C2CC2)[CH]C1=O + [H]", "bond_dissociation_enthalpy_kcal_per_mol": 95.0}
{"substituent": "methyl", "molecule": "CON1CC(C)CC1=O", "product": "CON1CC(C)[CH]C1=O + [H]", "bond_dissociation_enthalpy_kcal_per_mol": 95.1}
{"substituent": "amino", "molecule": "CON1CC(N)CC1=O", "product": "CON1CC(N)[CH]C1=O + [H]", "bond_dissociation_enthalpy_kcal_per_mol": 95.3}
{"substituent": "aminomethyl", "molecule": "CON1CC(CN)CC1=O", "product": "CON1CC(CN)[CH]C1=O + [H]", "bond_dissociation_enthalpy_kcal_per_mol": 95.4}
{"substituent": "chloro", "molecule": "CON1CC(Cl)CC1=O", "product": "CON1CC(Cl)[CH]C1=O + [H]", "bond_dissociation_enthalpy_kcal_per_mol": 95.4}
{"substituent": "isopropyl", "molecule": "CON1CC(C(C)C)CC1=O", "product": "CON1CC(C(C)C)[CH]C1=O + [H]", "bond_dissociation_enthalpy_kcal_per_mol": 95.6}
{"substituent": "methoxycarbonyl", "molecule": "COC(=O)C1CC(=O)N(OC)C1", "product": "COC(=O)C1[CH]C(=O)N(OC)C1 + [H]", "bond_dissociation_enthalpy_kcal_per_mol": 95.6}
{"substituent": "trifluoromethyl", "molecule": "CON1CC(C(F)(F)F)CC1=O", "product": "CON1CC(C(F)(F)F)[CH]C1=O + [H]", "bond_dissociation_enthalpy_kcal_per_mol": 96.4}
{"substituent": "hydroxy", "molecule": "CON1CC(O)CC1=O", "product": "CON1CC(O)[CH]C1=O + [H]", "bond_dissociation_enthalpy_kcal_per_mol": 96.4}
{"substituent": "vinyl", "molecule": "C=CC1CC(=O)N(OC)C1", "product": "C=CC1[CH]C(=O)N(OC)C1 + [H]", "bond_dissociation_enthalpy_kcal_per_mol": 96.4}
{"substituent": "methoxy", "molecule": "COC1CC(=O)N(OC)C1", "product": "COC1[CH]C(=O)N(OC)C1 + [H]", "bond_dissociation_enthalpy_kcal_per_mol": 96.5}
{"substituent": "cyano", "molecule": "CON1CC(C#N)CC1=O", "product": "CON1CC(C#N)[CH]C1=O + [H]", "bond_dissociation_enthalpy_kcal_per_mol": 96.9}
{"substituent": "acetoxy", "molecule": "CON1CC(OC(C)=O)CC1=O", "product": "CON1CC(OC(C)=O)[CH]C1=O + [H]", "bond_dissociation_enthalpy_kcal_per_mol": 96.9}
{"substituent": "fluoro", "molecule": "CON1CC(F)CC1=O", "product": "CON1CC(F)[CH]C1=O + [H]", "bond_dissociation_enthalpy_kcal_per_mol": 97.5}

{"substituent": "dimethylamino", "molecule": "CCc1ccnc(N(C)C)n1", "product": "CCc1c[c]nc(N(C)C)n1 + [H]", "bond_dissociation_enthalpy_kcal_per_mol": 105.6}
{"substituent": "tert-butyl", "molecule": "CCc1ccnc(C(C)(C)C)n1", "product": "CCc1c[c]nc(C(C)(C)C)n1 + [H]", "bond_dissociation_enthalpy_kcal_per_mol": 105.7}
{"substituent": "phenyl", "molecule": "CCc1ccnc(-c2ccccc2)n1", "product": "CCc1c[c]nc(-c2ccccc2)n1 + [H]", "bond_dissociation_enthalpy_kcal_per_mol": 106.0}
{"substituent": "methyl", "molecule": "CCc1ccnc(C)n1", "product": "CCc1c[c]nc(C)n1 + [H]", "bond_dissociation_enthalpy_kcal_per_mol": 106.1}
{"substituent": "ethyl", "molecule": "CCc1ccnc(CC)n1", "product": "CCc1c[c]nc(CC)n1 + [H]", "bond_dissociation_enthalpy_kcal_per_mol": 106.1}
{"substituent": "benzyl", "molecule": "CCc1ccnc(Cc2ccccc2)n1", "product": "CCc1c[c]nc(Cc2ccccc2)n1 + [H]", "bond_dissociation_enthalpy_kcal_per_mol": 106.4}
{"substituent": "amino", "molecule": "CCc1ccnc(N)n1", "product": "CCc1c[c]nc(N)n1 + [H]", "bond_dissociation_enthalpy_kcal_per_mol": 106.4}
{"substituent": "methylthio", "molecule": "CCc1ccnc(SC)n1", "product": "CCc1c[c]nc(SC)n1 + [H]", "bond_dissociation_enthalpy_kcal_per_mol": 106.5}
{"substituent": "H", "molecule": "CCc1ccncn1", "product": "CCc1c[c]ncn1 + [H]", "bond_dissociation_enthalpy_kcal_per_mol": 106.6}
{"substituent": "acetyl", "molecule": "CCc1ccnc(C(C)=O)n1", "product": "CCc1c[c]nc(C(C)=O)n1 + [H]", "bond_dissociation_enthalpy_kcal_per_mol": 106.7}
{"substituent": "methoxycarbonyl", "molecule": "CCc1ccnc(C(=O)OC)n1", "product": "CCc1c[c]nc(C(=O)OC)n1 + [H]", "bond_dissociation_enthalpy_kcal_per_mol": 106.8}
{"substituent": "hydroxymethyl", "molecule": "CCc1ccnc(CO)n1", "product": "CCc1c[c]nc(CO)n1 + [H]", "bond_dissociation_enthalpy_kcal_per_mol": 106.8}
{"substituent": "mercapto", "molecule": "CCc1ccnc(S)n1", "product": "CCc1c[c]nc(S)n1 + [H]", "bond_dissociation_enthalpy_kcal_per_mol": 106.9}
{"substituent": "carbamoyl", "molecule": "CCc1ccnc(C(N)=O)n1", "product": "CCc1c[c]nc(C(N)=O)n1 + [H]", "bond_dissociation_enthalpy_kcal_per_mol": 107.1}
{"substituent": "hydroxy", "molecule": "CCc1ccnc(O)n1", "product": "CCc1c[c]nc(O)n1 + [H]", "bond_dissociation_enthalpy_kcal_per_mol": 107.2}
{"substituent": "acetoxy", "molecule": "CCc1ccnc(OC(C)=O)n1", "product": "CCc1c[c]nc(OC(C)=O)n1 + [H]", "bond_dissociation_enthalpy_kcal_per_mol": 107.7}
{"substituent": "carboxy", "molecule": "CCc1ccnc(C(=O)O)n1", "product": "CCc1c[c]nc(C(=O)O)n1 + [H]", "bond_dissociation_enthalpy_kcal_per_mol": 107.8}
{"substituent": "fluoro", "molecule": "CCc1ccnc(F)n1", "product": "CCc1c[c]nc(F)n1 + [H]", "bond_dissociation_enthalpy_kcal_per_mol": 108.0}
{"substituent": "methylsulfonyl", "molecule": "CCc1ccnc(S(C)(=O)=O)n1", "product": "CCc1c[c]nc(S(C)(=O)=O)n1 + [H]", "bond_dissociation_enthalpy_kcal_per_mol": 108.0}
{"substituent": "nitro", "molecule": "CCc1ccnc([N+](=O)[O-])n1", "product": "CCc1c[c]nc([N+](=O)[O-])n1 + [H]", "bond_dissociation_enthalpy_kcal_per_mol": 108.7}

Deprotonation enthalpy

{"substituent": "nitro", "molecule": "N#CN1CC([N+](=O)[O-])CC1=O", "product": "N#CN1C[C-]([N+](=O)[O-])CC1=O", "deprotonation_enthalpy_kcal_per_mol": 331.8}
{"substituent": "formyl", "molecule": "N#CN1CC(C=O)CC1=O", "product": "N#CN1C[C-](C=O)CC1=O", "deprotonation_enthalpy_kcal_per_mol": 341.1}
{"substituent": "acetyl", "molecule": "CC(=O)C1CC(=O)N(C#N)C1", "product": "CC(=O)[C-]1CC(=O)N(C#N)C1", "deprotonation_enthalpy_kcal_per_mol": 344.4}
{"substituent": "carboxy", "molecule": "N#CN1CC(C(=O)O)CC1=O", "product": "N#CN1C[C-](C(=O)O)CC1=O", "deprotonation_enthalpy_kcal_per_mol": 344.9}
{"substituent": "methylsulfonyl", "molecule": "CS(=O)(=O)C1CC(=O)N(C#N)C1", "product": "CS(=O)(=O)[C-]1CC(=O)N(C#N)C1", "deprotonation_enthalpy_kcal_per_mol": 345.4}
{"substituent": "methoxycarbonyl", "molecule": "COC(=O)C1CC(=O)N(C#N)C1", "product": "COC(=O)[C-]1CC(=O)N(C#N)C1", "deprotonation_enthalpy_kcal_per_mol": 348.2}
{"substituent": "cyano", "molecule": "N#CC1CC(=O)N(C#N)C1", "product": "N#C[C-]1CC(=O)N(C#N)C1", "deprotonation_enthalpy_kcal_per_mol": 348.7}
{"substituent": "carbamoyl", "molecule": "N#CN1CC(C(N)=O)CC1=O", "product": "N#CN1C[C-](C(N)=O)CC1=O", "deprotonation_enthalpy_kcal_per_mol": 351.7}